Computed heats of reaction (gas phase, 298.15 K, ±0.02 eV)

reaction: type | heat of reaction (eV)
O=C(F)CCCO + chlorine (ClCl) -> O=C(F)C(Cl)CCO + hydrogen chloride (Cl): chlorination of a saturated carbon | -1.068